Deprotonation enthalpies, calculated (gas phase, 298.15 K, from a machine-learned potential, ±2 kJ/mol)

**CC(C)c1c[nH]c(F)n1**

ion formed: atom, deprotonation enthalpy (kJ/mol)
CC(C)c1c[n-]c(F)n1: N, 1423

**CC(C)c1c[nH]c(N)n1**

CC(C)c1c[n-]c(N)n1: N, 1463
CC(C)c1c[nH]c([NH-])n1: N, 1517